Conformers, calculated (gas phase, atoms numbered as in the SMILES, hydrogens last, ±0.4 kJ/mol):

**CP(C)CCCCCO**

| conformer | shape | energy above the lowest (kJ/mol) |
| --- | --- | --- |
| 1 | C1-P2-C4-C5 -177°; P2-C4-C5-C6 -179°; C4-C5-C6-C7 178°; C5-C6-C7-C8 -179°; C6-C7-C8-O9 61° | 0.0 |
| 2 | C1-P2-C4-C5 -176°; P2-C4-C5-C6 -178°; C4-C5-C6-C7 179°; C5-C6-C7-C8 180°; C6-C7-C8-O9 178° | 0.4 |
| 3 | C1-P2-C4-C5 -176°; P2-C4-C5-C6 -177°; C4-C5-C6-C7 176°; C5-C6-C7-C8 64°; C6-C7-C8-O9 57° | 1.1 |
| 4 | C1-P2-C4-C5 -176°; P2-C4-C5-C6 -175°; C4-C5-C6-C7 -67°; C5-C6-C7-C8 -176°; C6-C7-C8-O9 -64° | 1.6 |
| 5 | C1-P2-C4-C5 75°; P2-C4-C5-C6 -179°; C4-C5-C6-C7 -65°; C5-C6-C7-C8 -175°; C6-C7-C8-O9 61° | 1.9 |

**CS(=O)(=O)/C=C\OC(F)(F)F**

| conformer | shape | energy above the lowest (kJ/mol) |
| --- | --- | --- |
| 1 | C1-S2-C5-C6 64°; C5-C6-O7-C8 175°; C6-O7-C8-F9 -60° | 0.0 |
| 2 | C1-S2-C5-C6 63°; C5-C6-O7-C8 -180°; C6-O7-C8-F9 -180° | 0.0 |
| 3 | C1-S2-C5-C6 -178°; C5-C6-O7-C8 174°; C6-O7-C8-F9 59° | 10.7 |

**Nc1ccc(CC(=O)/C=C/[SiH3])cc1**

| conformer | shape | energy above the lowest (kJ/mol) |
| --- | --- | --- |
| 1 | H14-N1-C2-C3 -157°; C4-C5-C6-C7 -62°; C5-C6-C7-O8 117°; C6-C7-C9-C10 -180° | 0.0 |
| 2 | H14-N1-C2-C3 156°; C4-C5-C6-C7 -121°; C5-C6-C7-O8 -116°; C6-C7-C9-C10 -178° | 0.1 |
| 3 | H14-N1-C2-C3 -156°; C4-C5-C6-C7 -129°; C5-C6-C7-O8 -102°; C6-C7-C9-C10 -1° | 0.5 |

**Nc1ccc(CC(=O)/C=C\[SiH3])cc1**

| conformer | shape | energy above the lowest (kJ/mol) |
| --- | --- | --- |
| 1 | H14-N1-C2-C3 156°; C4-C5-C6-C7 -117°; C5-C6-C7-O8 -113°; C6-C7-C9-C10 -179° | 0.0 |
| 2 | H14-N1-C2-C3 -157°; C4-C5-C6-C7 64°; C5-C6-C7-O8 -117°; C6-C7-C9-C10 180° | 0.1 |
| 3 | H14-N1-C2-C3 -26°; C4-C5-C6-C7 -119°; C5-C6-C7-O8 -116°; C6-C7-C9-C10 -180° | 0.1 |
| 4 | H14-N1-C2-C3 -157°; C4-C5-C6-C7 -121°; C5-C6-C7-O8 -111°; C6-C7-C9-C10 -178° | 0.1 |